**Reaction energies (computed, isolated molecules, 298.15 K, machine-learned potential, ±0.8 kcal/mol)**

| reaction | type | reaction enthalpy (kcal/mol) |
| --- | --- | --- |
| O=C(CS)OCc1ccc(Cl)cc1 + ClCl ⇌ O=C(CS)OC(Cl)c1ccc(Cl)cc1 + Cl | chlorination of a saturated carbon | -28.5 |
| O=C(CS)OCc1ccc(Cl)cc1 + O[N+](=O)[O-] ⇌ O=C(CS)OCc1ccc(Cl)cc1[N+](=O)[O-] + O | nitration of the aromatic ring with nitric acid | -27.1 |
| O=C(CS)OCc1ccc(Cl)cc1 + C ⇌ COC(=O)CS + Cc1ccc(Cl)cc1 | exchange of groups with methane | 4.0 |
| O=C(CS)OCc1ccc(Cl)cc1 + C ⇌ CCS + O=COCc1ccc(Cl)cc1 | exchange of groups with methane | 7.5 |
| O=C(CS)OCc1ccc(Cl)cc1 + O ⇌ O=C(O)CS + OCc1ccc(Cl)cc1 | hydrolysis of the C(=O)-O bond | 5.4 |
| O=C(CS)OCc1ccc(Cl)cc1 + O[N+](=O)[O-] ⇌ O=C(CS)OCc1ccc(Cl)c([N+](=O)[O-])c1 + O | nitration of the aromatic ring with nitric acid | -23.3 |
| O=C(CS)OCc1ccc(Cl)cc1 + ClCl ⇌ O=C(CS)OCc1ccc(Cl)c(Cl)c1 + Cl | chlorination of the aromatic ring | -27.0 |
| O=C(CS)OCc1ccc(Cl)cc1 + ClCl ⇌ O=C(CS)OCc1ccc(Cl)cc1Cl + Cl | chlorination of the aromatic ring | -29.2 |